Enthalpies of homolysis of CNCC1C(N)CNC1C, calculated (isolated molecules, 298.15 K, machine-learned potential, ±2 kJ/mol)

{"bond": "C-N", "radicals_formed": "methyl radical, [CH3] + CC1NCC(N)C1C[NH]", "enthalpy_of_homolysis_kj_per_mol": 338}
{"bond": "C-C", "radicals_formed": "[CH2]NC + CC1[CH]C(N)CN1", "enthalpy_of_homolysis_kj_per_mol": 338}
{"bond": "C-C", "radicals_formed": "CNCC1[CH]NCC1N + methyl radical, [CH3]", "enthalpy_of_homolysis_kj_per_mol": 342}
{"bond": "C-N", "radicals_formed": "C[NH] + [CH2]C1C(N)CNC1C", "enthalpy_of_homolysis_kj_per_mol": 346}
{"bond": "C-N", "radicals_formed": "CNCC1[CH]CNC1C + amino radical, [NH2]", "enthalpy_of_homolysis_kj_per_mol": 357}
{"bond": "C-H", "radicals_formed": "CNCC1[C](C)NCC1N + hydrogen atom, [H]", "enthalpy_of_homolysis_kj_per_mol": 374}
{"bond": "C-H", "radicals_formed": "CNCC1[C](N)CNC1C + hydrogen atom, [H]", "enthalpy_of_homolysis_kj_per_mol": 376}
{"bond": "C-H", "radicals_formed": "CN[CH]C1C(N)CNC1C + hydrogen atom, [H]", "enthalpy_of_homolysis_kj_per_mol": 376}
{"bond": "C-H", "radicals_formed": "CNCC1C(N)[CH]NC1C + hydrogen atom, [H]", "enthalpy_of_homolysis_kj_per_mol": 381}
{"bond": "N-H", "radicals_formed": "CNCC1C(N)C[N]C1C + hydrogen atom, [H]", "enthalpy_of_homolysis_kj_per_mol": 383}
{"bond": "C-H", "radicals_formed": "[CH2]NCC1C(N)CNC1C + hydrogen atom, [H]", "enthalpy_of_homolysis_kj_per_mol": 384}
{"bond": "N-H", "radicals_formed": "C[N]CC1C(N)CNC1C + hydrogen atom, [H]", "enthalpy_of_homolysis_kj_per_mol": 396}
{"bond": "C-H", "radicals_formed": "CNC[C]1C(N)CNC1C + hydrogen atom, [H]", "enthalpy_of_homolysis_kj_per_mol": 408}
{"bond": "N-H", "radicals_formed": "CNCC1C([NH])CNC1C + hydrogen atom, [H]", "enthalpy_of_homolysis_kj_per_mol": 418}
{"bond": "C-H", "radicals_formed": "[CH2]C1NCC(N)C1CNC + hydrogen atom, [H]", "enthalpy_of_homolysis_kj_per_mol": 425}